Distorted molecules: calculated positions (Å) and forces (kcal/mol/Å, ±0.2); atoms in the order of the SMILES, hydrogens last

CC(=O)N/C(C)=C/CN

Energy above the relaxed shape: 11.6 kcal/mol

C1: at (-1.056, -3.336, -0.297); force (-13.7, 14.8, 8.9)
C2: at (-1.075, -1.833, 0.139); force (202.4, -123.7, -109.0)
O3: at (-1.951, -1.318, 0.605); force (-160.3, 97.6, 85.9)
N4: at (0.192, -1.264, -0.185); force (-26.2, 14.4, 13.7)
C5: at (0.574, 0.084, 0.012); force (3.0, -5.7, -2.6)
C6: at (1.978, 0.306, -0.468); force (0.1, 1.5, 0.2)
C7: at (-0.229, 1.005, 0.561); force (0.3, 1.1, 0.1)
C8: at (0.105, 2.453, 0.764); force (-1.8, -0.6, 1.1)
N9: at (-0.739, 3.375, -0.005); force (0.2, 0.9, -0.2)
H10: at (-1.664, -3.426, -1.195); force (-0.5, -0.6, -0.2)
H11: at (-1.549, -3.888, 0.498); force (-0.4, -3.5, -0.5)
H12: at (-0.077, -3.770, -0.490); force (0.6, 5.1, 1.7)
H13: at (0.894, -1.850, -0.598); force (-5.3, -3.7, 1.0)
H14: at (2.678, -0.305, 0.106); force (-0.2, 0.0, 0.0)
H15: at (2.282, 1.341, -0.377); force (0.6, 0.4, -0.1)
H16: at (2.068, 0.017, -1.517); force (-0.1, -0.1, 0.0)
H17: at (-1.220, 0.696, 0.860); force (0.6, 2.0, 0.4)
H18: at (1.141, 2.672, 0.521); force (0.4, -0.2, -0.1)
H19: at (-0.023, 2.707, 1.818); force (0.2, 0.4, -0.4)
H20: at (-0.702, 3.121, -0.984); force (0.0, -0.2, 0.0)
H21: at (-1.706, 3.259, 0.272); force (0.0, 0.0, 0.1)

COC[C@H]1C=C(Cl)C1

Energy above the relaxed shape: 25.8 kcal/mol

C1: at (-1.724, -0.061, 2.240); force (8.5, 33.1, 89.0)
O2: at (-1.208, 0.548, 1.131); force (20.0, -16.7, -29.6)
C3: at (0.085, 0.016, 0.867); force (-38.0, -15.0, -102.6)
C4: at (0.514, 0.599, -0.485); force (61.1, 33.7, -4.5)
C5: at (1.932, 0.002, -1.106); force (-143.9, 9.3, -21.0)
C6: at (1.246, -0.415, -2.198); force (-27.5, 32.2, 43.1)
Cl7: at (1.680, -1.207, -3.600); force (9.9, -12.6, -24.1)
C8: at (-0.186, 0.143, -1.810); force (65.4, -76.3, 46.2)
H9: at (-1.731, -1.145, 2.275); force (-2.7, -7.0, -13.7)
H10: at (-1.004, 0.256, 3.123); force (-34.6, -16.4, -23.8)
H11: at (-2.735, 0.355, 2.483); force (20.3, -10.2, -9.4)
H12: at (0.126, -1.064, 0.630); force (-16.7, -0.3, 17.6)
H13: at (0.781, 0.203, 1.593); force (37.4, 18.7, 49.8)
H14: at (0.626, 1.710, -0.376); force (-8.3, -19.8, -6.4)
H15: at (2.887, 0.038, -0.808); force (75.2, -2.1, 23.4)
H16: at (-0.875, -0.688, -1.621); force (-3.4, 8.4, -5.4)
H17: at (-0.531, 0.837, -2.482); force (-22.5, 41.0, -28.8)